Enthalpies of isomers (computed, gas phase, 298.15 K)

C6H11NS (±1.5 kJ/mol)

{"isomer": "C1C[C@@H]2CCS[C@@H]2N1", "relative_enthalpy_kj_per_mol": 0.0}
{"isomer": "CSCC[C@@H](C)C#N", "relative_enthalpy_kj_per_mol": 13.7}
{"isomer": "C=C(/C=C/CN)SC", "relative_enthalpy_kj_per_mol": 116.1}
{"isomer": "CC#CCSCCN", "relative_enthalpy_kj_per_mol": 169.8}
{"isomer": "C=CC[N@@]1C[C@@H]1SC", "relative_enthalpy_kj_per_mol": 195.9}
{"isomer": "C#CCSCN(C)C", "relative_enthalpy_kj_per_mol": 228.2}

C10H9NS (±0.9 kJ/mol)

{"isomer": "CSc1cccc(/C=C\\C#N)c1", "relative_enthalpy_kj_per_mol": 0.0}
{"isomer": "CSc1cccc(/C=C/C#N)c1", "relative_enthalpy_kj_per_mol": 2.6}

C9H11NO3 (±1 kJ/mol)

{"isomer": "COC(=O)[C@@H]1CCC(=O)[C@H](C#N)C1", "relative_enthalpy_kj_per_mol": 0.0}
{"isomer": "COC(=O)[C@@H]1CCC(=O)[C@@H](C#N)C1", "relative_enthalpy_kj_per_mol": 0.8}

C13H10O3 (±3 kJ/mol)

{"isomer": "CC(=O)c1ccc2cccc(C(=O)O)c2c1", "relative_enthalpy_kj_per_mol": 0.0}
{"isomer": "CC(=O)c1cccc2ccc(C(=O)O)cc12", "relative_enthalpy_kj_per_mol": 6.2}
{"isomer": "CC(=O)Oc1cccc2ccc(C=O)cc12", "relative_enthalpy_kj_per_mol": 60.3}
{"isomer": "O=C(O)c1ccc(Oc2ccccc2)cc1", "relative_enthalpy_kj_per_mol": 62.1}
{"isomer": "CC(=O)Oc1ccc2cccc(C=O)c2c1", "relative_enthalpy_kj_per_mol": 64.3}
{"isomer": "COC(=O)c1ccc2cccc(C=O)c2c1", "relative_enthalpy_kj_per_mol": 64.9}
{"isomer": "COC(=O)c1cccc2ccc(C=O)cc12", "relative_enthalpy_kj_per_mol": 67.3}
{"isomer": "O=C(OO)c1ccc(-c2ccccc2)cc1", "relative_enthalpy_kj_per_mol": 276.5}

C12H21N3O (±1.1 kJ/mol)

{"isomer": "CCO[C@@H]1CC[C@H](C(C)(C)C)c2n[nH]nc21", "relative_enthalpy_kj_per_mol": 0.0}
{"isomer": "CCO[C@@H]1CC[C@@H](C(C)(C)C)c2n[nH]nc21", "relative_enthalpy_kj_per_mol": 6.5}

C6H10BrNO (±1.7 kJ/mol)

{"isomer": "O=CN1CCC(Br)CC1", "relative_enthalpy_kj_per_mol": 0.0}
{"isomer": "C=CN1CCO[C@@H](Br)C1", "relative_enthalpy_kj_per_mol": 147.9}

C5H7F4N (±0.8 kJ/mol)

{"isomer": "CN(/C=C/C(F)(F)F)CF", "relative_enthalpy_kj_per_mol": 0.0}
{"isomer": "CN(/C=C\\C(F)(F)F)CF", "relative_enthalpy_kj_per_mol": 23.0}

C13H14N2O (±3 kJ/mol)

{"isomer": "C/N=C(/Cc1ccc(N)cc1)c1ccco1", "relative_enthalpy_kj_per_mol": 0.0}
{"isomer": "C=CO[C@@H](/C=C/c1ccc(C#N)cc1)CN", "relative_enthalpy_kj_per_mol": 61.5}
{"isomer": "O/N=C/c1cccc(CCn2cccc2)c1", "relative_enthalpy_kj_per_mol": 73.2}